Conformers, calculated (gas phase, atoms numbered as in the SMILES, hydrogens last, ±0.1 kcal/mol)

COCCC=S

conformer: shape, energy above the lowest (kcal/mol)
- 1: C1-O2-C3-C4 178°; O2-C3-C4-C5 -62°; C3-C4-C5-S6 -117°, 0.00
- 2: C1-O2-C3-C4 -179°; O2-C3-C4-C5 62°; C3-C4-C5-S6 -135°, 0.67
- 3: C1-O2-C3-C4 -178°; O2-C3-C4-C5 -174°; C3-C4-C5-S6 -108°, 0.84
- 4: C1-O2-C3-C4 67°; O2-C3-C4-C5 52°; C3-C4-C5-S6 -125°, 1.02
- 5: C1-O2-C3-C4 -82°; O2-C3-C4-C5 -61°; C3-C4-C5-S6 -123°, 1.52

c1ccc([C@H]2CCN=N2)cc1

- 1: C3-C4-C5-C6 -73°, 0.00
- 2: C3-C4-C5-C6 -80°, 0.28
- 3: C3-C4-C5-C6 -65°, 0.44

NC/C=C/C(=O)C[SiH3]

- 1: H9-N1-C2-C3 59°; N1-C2-C3-C4 0°; C3-C4-C5-O6 -177°; C4-C5-C7-Si8 -86°, 0.00
- 2: H9-N1-C2-C3 -59°; N1-C2-C3-C4 0°; C3-C4-C5-O6 0°; C4-C5-C7-Si8 -83°, 0.13
- 3: H9-N1-C2-C3 70°; N1-C2-C3-C4 -126°; C3-C4-C5-O6 178°; C4-C5-C7-Si8 87°, 0.16
- 4: H9-N1-C2-C3 70°; N1-C2-C3-C4 -126°; C3-C4-C5-O6 -179°; C4-C5-C7-Si8 -179°, 0.62
- 5: H9-N1-C2-C3 70°; N1-C2-C3-C4 5°; C3-C4-C5-O6 4°; C4-C5-C7-Si8 176°, 0.93

NC/C=C\C(=O)C[SiH3]

- 1: H9-N1-C2-C3 -72°; N1-C2-C3-C4 170°; C3-C4-C5-O6 6°; C4-C5-C7-Si8 81°, 0.00
- 2: H9-N1-C2-C3 -170°; N1-C2-C3-C4 -162°; C3-C4-C5-O6 -11°; C4-C5-C7-Si8 -81°, 0.00
- 3: H9-N1-C2-C3 73°; N1-C2-C3-C4 -159°; C3-C4-C5-O6 -15°; C4-C5-C7-Si8 -83°, 0.03
- 4: H9-N1-C2-C3 167°; N1-C2-C3-C4 4°; C3-C4-C5-O6 75°; C4-C5-C7-Si8 84°, 0.62
- 5: H9-N1-C2-C3 -170°; N1-C2-C3-C4 -162°; C3-C4-C5-O6 -12°; C4-C5-C7-Si8 -172°, 0.85

COC(C)(CC(=O)O)OC

- 1: C1-O2-C3-C4 177°; O2-C3-C5-C6 173°; C3-C5-C6-O7 -132°; C5-C6-O8-H19 -6°; O2-C3-O9-C10 -63°; hydrogen bond O8-H···O9 1.82 Å, 0.00
- 2: C1-O2-C3-C4 -176°; O2-C3-C5-C6 53°; C3-C5-C6-O7 77°; C5-C6-O8-H19 179°; O2-C3-O9-C10 -63°, 0.09
- 3: C1-O2-C3-C4 -60°; O2-C3-C5-C6 -49°; C3-C5-C6-O7 -140°; C5-C6-O8-H19 -9°; O2-C3-O9-C10 65°; hydrogen bond O8-H···O2 1.75 Å, 0.83
- 4: C1-O2-C3-C4 -55°; O2-C3-C5-C6 56°; C3-C5-C6-O7 67°; C5-C6-O8-H19 179°; O2-C3-O9-C10 56°, 0.85

C[Si](C)(C)NS(=O)(=O)C(=O)n1nnnc1O

- 1: C1-Si2-N5-S6 71°; Si2-N5-S6-O7 -21°; N5-S6-C9-O10 -129°; S6-C9-N11-N12 -6°; N14-C15-O16-H27 -179°; hydrogen bond O16-H···O10 1.91 Å, 0.00
- 2: C1-Si2-N5-S6 71°; Si2-N5-S6-O7 -20°; N5-S6-C9-O10 5°; S6-C9-N11-N12 -1°; N14-C15-O16-H27 -179°; hydrogen bond O16-H···O10 1.92 Å, 2.09
- 3: C1-Si2-N5-S6 -70°; Si2-N5-S6-O7 157°; N5-S6-C9-O10 123°; S6-C9-N11-N12 12°; N14-C15-O16-H27 -2°, 2.52
- 4: C1-Si2-N5-S6 -78°; Si2-N5-S6-O7 29°; N5-S6-C9-O10 -17°; S6-C9-N11-N12 166°; N14-C15-O16-H27 167°; hydrogen bond O16-H···O7 1.70 Å, 3.16